**Computed bond strengths (isolated molecules, 298.15 K, machine-learned potential, ±2 kJ/mol)**

C=CCOCC=CSC:

bond,radicals formed,bond dissociation enthalpy (kJ/mol)
C-H,[CH]=CCOCC=CSC + [H],465
C-H,C=CCOC[C]=CSC + [H],457
C-H,C=[C]COCC=CSC + [H],457
C-H,C=CCOCC=[C]SC + [H],433
C-C,[CH2]OCC=C + [CH]=CSC,411
C-C,[CH]=C + [CH2]OCC=CSC,406
C-H,[CH2]SC=CCOCC=C + [H],395
C-S,[CH]=CCOCC=C + C[S],358
C-H,C=C[CH]OCC=CSC + [H],339
C-H,C=CCO[CH]C=CSC + [H],329
C-O,[CH2]C=C + CSC=CC[O],296
C-O,C=CC[O] + [CH2]C=CSC,284
C-S,C=CCOCC=C[S] + [CH3],280

CC(C)c1cccnc1-c1ccccc1:

bond,radicals formed,bond dissociation enthalpy (kJ/mol)
C-H,CC(C)c1cccnc1-c1[c]cccc1 + [H],476
C-H,CC(C)c1c[c]cnc1-c1ccccc1 + [H],473
C-H,CC(C)c1cccnc1-c1cc[c]cc1 + [H],472
C-H,CC(C)c1cccnc1-c1c[c]ccc1 + [H],471
C-H,CC(C)c1[c]ccnc1-c1ccccc1 + [H],464
C-C,CC(C)c1[c]nccc1 + [c]1ccccc1,461
C-H,CC(C)c1cc[c]nc1-c1ccccc1 + [H],447
C-H,[CH2]C(C)c1cccnc1-c1ccccc1 + [H],425
C-C,C[CH]C + [c]1cccnc1-c1ccccc1,406
C-H,C[C](C)c1cccnc1-c1ccccc1 + [H],369
C-C,[CH3] + C[CH]c1cccnc1-c1ccccc1,318